# Isomers, computed (gas phase, 298.15 K)

## C13H19NO3S (±0.3 kcal/mol)

isomer: enthalpy above the lowest of these (kcal/mol)
- C#C[C@@H]1CO[C@@]2(C(=O)OC)SCCC[C@]2(NC)C1: 0.0
- C#C[C@@H]1CO[C@]2(C(=O)OC)SCCC[C@@]2(NC)C1: 2.6
- C#C[C@@H]1CO[C@@]2(C(=O)OC)SCCC[C@@]2(NC)C1: 3.6
- C#C[C@@H]1CO[C@]2(C(=O)OC)SCCC[C@]2(NC)C1: 3.8

## C10H16O (±0.2 kcal/mol)

- CC[C@H]1C=C[C@@H](COC)C=C1: 0.0
- CC[C@H]1C=C[C@H](COC)C=C1: 0.1

## C5H8O4S (±0.5 kcal/mol)

- CSCOC(=O)[C@@H](O)C=O: 0.0
- CC(=O)CS(=O)(=O)[C@@H]1CO1: 31.4